## Geometry, calculated (isolated molecules, Å, at the energy minimum)

24
C8H12O4
C -2.36 1.81 -0.96
C 1.19 -0.42 -0.75
H -1.65 2.20 1.00
C 0.28 0.64 -0.12
H 3.26 -0.93 1.08
H 1.84 -0.44 1.99
H 1.02 -3.58 0.67
H -1.43 -0.64 -0.17
H 0.64 -0.79 -1.63
C -1.05 0.20 0.42
C 2.27 -1.25 1.40
C -2.04 1.35 0.44
H 2.37 -2.12 2.04
H -2.98 1.05 0.92
H 0.29 -2.95 -0.92
C 0.88 -2.76 -0.03
O 0.66 1.79 -0.06
O -1.97 1.28 -1.96
H 2.30 1.12 -0.97
O -3.15 2.90 -0.96
C 1.42 -1.56 0.20
O 2.40 0.17 -1.14
H -3.30 3.12 -1.89
H -0.88 -0.18 1.43
SMILES: C=C(C)[C@H](O)C(=O)CCC(=O)O

11
C2H4Cl2O2S
C 0.33 -1.13 -0.83
H 0.09 -0.63 -1.76
H -0.49 -1.74 -0.47
O 0.93 -0.58 1.65
S 0.74 0.07 0.39
C -0.78 1.06 0.56
Cl -2.11 0.07 1.15
H -0.53 1.80 1.31
Cl -1.17 1.86 -0.95
H 1.24 -1.73 -0.94
O 1.73 0.95 -0.13
SMILES: CS(=O)(=O)C(Cl)Cl

29
C8H18O2Si
O -0.96 -1.51 -2.31
C 2.24 -0.77 -2.03
H 1.87 -0.27 -2.92
Si 1.54 -0.00 -0.48
H 1.72 2.35 -1.24
H -0.76 -0.43 1.52
C -0.37 -0.04 -0.56
C -2.49 0.56 0.72
H -0.66 0.67 -1.34
C -0.81 -1.40 -0.97
H 3.17 -1.03 1.05
C 2.09 -0.95 1.02
H 1.64 2.27 0.52
H -4.16 1.07 2.01
H 1.67 -1.96 1.01
H 3.33 -0.70 -2.03
H -2.89 0.16 2.81
H 1.76 -0.47 1.94
H 3.14 1.87 -0.32
C -0.99 0.35 0.79
H -2.96 -0.36 0.36
C -3.08 0.94 2.07
H 1.97 -1.83 -2.11
O -0.98 -2.34 -0.24
H -1.19 -2.43 -2.48
C 2.05 1.79 -0.37
H -2.72 1.34 -0.02
H -0.52 1.27 1.15
H -2.65 1.87 2.44
SMILES: CCC[C@H](C(=O)O)[Si](C)(C)C

33
C13H11F3N2O3S
H -1.62 3.14 1.09
F -2.02 -1.64 -3.15
H 2.13 -1.96 2.57
C -1.14 -1.56 -0.48
H 1.18 3.34 -2.22
H 1.42 -3.67 1.29
H -1.56 0.83 0.65
H -0.11 0.87 1.64
F -3.63 -2.13 -1.82
C 0.22 1.36 -0.41
O 1.05 0.85 -1.13
S -0.17 5.17 -1.29
C 0.68 -3.04 0.80
O -2.05 -0.72 -1.12
F -3.47 -0.14 -2.62
H 1.06 -0.61 2.93
C -0.51 0.56 0.67
C 0.45 3.62 -1.47
N -1.15 4.81 -0.02
O 3.21 -0.66 0.33
C -0.12 2.79 -0.52
H -1.63 -3.43 -1.44
H 2.60 -0.48 -0.39
C -0.34 -0.92 0.46
C 2.62 -0.16 1.51
C 0.62 -1.69 1.12
C -2.78 -1.17 -2.16
C -1.01 -2.92 -0.72
H 3.42 -0.01 2.23
C -1.03 3.54 0.27
N -0.10 -3.66 -0.08
C 1.59 -1.12 2.12
H 2.17 0.82 1.33
SMILES: O=C(Cc1c(CCO)cncc1OC(F)(F)F)c1cnsc1